Calculated electron affinities of radicals (gas phase, 298.15 K, from a machine-learned potential, ±2 kJ/mol)

| radical | anion | electron affinity (kJ/mol) |
| --- | --- | --- |
| [NH]CN1CCC(C=O)C1 | [NH-]CN1CCC(C=O)C1 | 124.0 |
| NCN1CC[C](C=O)C1 | NCN1CC[C-](C=O)C1 | 166.9 |